Car of single atoms of O and Si, Si22O4, computed

Start (Å):
Si (-6.56, 0.00, 0.01); Si (-4.57, -0.13, -0.08); Si (-2.72, -0.11, -0.10); Si (-0.79, 0.14, -0.03); Si (1.12, -0.09, -0.09); Si (3.21, 0.03, -0.07); Si (5.06, 0.07, 0.02); Si (6.38, 0.38, -0.02); Si (6.47, 2.14, -0.02); Si (4.94, 2.59, 0.01); Si (3.16, 2.81, -0.06); Si (2.28, 4.50, -0.08); Si (0.85, 5.24, -0.08); Si (-1.16, 5.15, -0.02); Si (-2.84, 4.82, 0.04); Si (-3.55, 2.97, 0.02); Si (-5.31, 2.66, -0.04); Si (-6.46, 1.95, -0.02); O (-2.10, -1.99, 0.09); O (-5.61, -1.78, -0.02); O (-4.82, -3.42, -0.07); O (-2.86, -3.53, 0.09); Si (5.68, -1.90, 0.02); Si (2.14, -2.02, 0.00); Si (3.00, -3.48, -0.01); Si (4.84, -3.47, 0.02)

Relaxed: Si22O2 and O2
Energy released: 97.5 eV, ±2%

Relaxed positions (Å):
Si -7.64 -0.01 1.07
Si -4.99 -0.45 0.95
Si -2.93 -0.18 0.25
Si -0.10 -0.19 -0.24
Si 1.22 -0.53 -2.14
Si 2.96 1.05 -1.69
Si 3.44 0.56 0.77
Si 5.84 0.58 0.71
Si 5.57 2.76 -0.23
Si 3.81 4.01 0.67
Si 3.89 3.31 -1.76
Si 2.27 4.79 -0.86
Si 2.10 2.44 0.12
Si -0.18 2.03 0.40
Si -1.56 3.74 0.87
Si -3.02 2.00 0.92
Si -5.34 1.75 1.21
Si -7.51 2.28 1.51
O -1.59 -0.96 -0.23
O -6.45 -1.20 0.88
O -2.66 -3.92 0.15
O -1.53 -4.15 -0.21
Si 4.79 -0.28 -1.25
Si 1.76 -1.23 0.69
Si 2.75 -2.09 -1.23
Si 4.88 -2.56 -1.79


Pair of linked rings of single atoms of O and P, P12O11

Start (Å):
O 3.05 1.67 -0.05
O 1.72 2.92 0.06
O 0.06 3.46 -0.15
O -1.74 3.18 0.04
O -2.96 1.75 0.04
P -3.37 -0.10 -0.09
P -2.96 -1.72 -0.00
P -1.69 -3.13 0.06
P -0.04 -3.37 -0.03
P 1.67 -2.89 0.09
P 3.02 -1.69 0.00
P 7.15 0.04 -0.02
O 6.61 0.10 1.73
P 5.37 0.01 2.96
O 3.58 -0.01 3.51
O 1.74 -0.00 3.26
P 0.62 -0.07 1.63
P 0.18 -0.15 0.04
O 0.68 -0.09 -1.68
P 1.76 -0.09 -3.13
O 3.71 -0.01 -3.41
P 5.36 -0.05 -2.98
O 6.62 -0.02 -1.73

Relaxed: P6O5, P4O, P2O and 2 O2
Energy released: 3856 kJ/mol, ±2%


Spider of single atoms of Ca and F, Ca19F20

Start (Å):
F 2.41 0.15 0.02
Ca 1.37 1.87 -0.06
F -0.63 2.01 0.02
Ca -1.82 0.83 -0.05
F -1.87 -0.74 -0.00
Ca -0.46 -2.03 0.08
F 1.30 -1.76 -0.01
Ca 3.91 1.53 1.07
F 5.43 2.33 1.78
Ca 6.80 2.89 0.20
F 7.95 3.41 -1.44
Ca 1.62 3.90 1.11
F 2.19 5.53 1.81
Ca 2.70 6.73 0.17
F 3.27 8.08 -1.55
Ca -1.52 3.84 0.93
F -2.31 5.48 1.76
Ca -2.90 6.72 -0.01
F -3.41 7.90 -1.40
Ca -3.91 1.50 0.94
F -5.52 2.30 1.62
Ca -6.82 2.87 0.06
F -8.01 3.20 -1.39
Ca -3.86 -1.60 1.06
F -5.50 -2.23 1.79
Ca -6.76 -2.81 0.24
F -7.92 -3.47 -1.46
Ca -1.44 -3.88 1.00
F -2.29 -5.45 1.79
Ca -2.78 -6.77 0.15
F -3.26 -8.10 -1.52
Ca 1.56 -3.75 1.00
F 2.20 -5.46 1.68
Ca 2.85 -6.82 0.05
F 3.30 -7.95 -1.49
Ca 3.89 -1.55 1.08
F 5.49 -2.24 1.71
Ca 6.86 -2.76 0.13
F 8.01 -3.26 -1.41

Relaxed: Ca17F18 and Ca2F2
Energy released: 803 kcal/mol, ±2%

Heated to 2200 K, 1.5 ps at each temperature: Ca19F20


Spring of single atoms of C and F, C12F12

Start (Å):
C (1.62, 1.25, 0.19); F (0.68, 1.91, 0.54); C (-0.68, 1.91, 0.86); F (-1.69, 1.01, 1.10); C (-2.03, -0.23, 1.31); F (-1.42, -1.39, 1.53); C (-0.38, -2.01, 1.88); F (0.89, -1.77, 2.23); C (1.74, -0.98, 2.54); F (2.05, 0.38, 2.72); C (1.33, 1.43, 2.90); F (0.15, 1.99, 3.37); C (-1.01, 1.74, 3.50); F (-1.99, 0.78, 3.79); C (-1.97, -0.45, 4.10); F (-1.29, -1.52, 4.38); C (-0.01, -2.02, 4.70); F (1.16, -1.66, 5.02); C (1.90, -0.59, 5.16); F (1.95, 0.64, 5.42); C (1.11, 1.62, 5.80); F (-0.13, 2.13, 6.05); C (-1.19, 1.51, 6.35); F (-1.93, 0.36, 6.52)

Relaxed: C2F3, 3 C2F2, C2F, CF2 (difluorocarbene) and C
Energy released: 7928 kJ/mol, ±2%

Relaxed positions (Å):
C 2.05 3.04 1.29
F 1.53 3.83 0.42
C -1.56 2.98 1.45
F -3.99 0.68 1.20
C -3.23 -0.09 1.92
F -0.84 -2.79 1.75
C -0.25 -3.14 2.83
F 3.00 -2.16 1.84
C 3.12 -1.86 3.08
F 3.03 1.51 2.96
C 2.52 2.31 2.10
F -0.78 3.46 3.75
C -0.97 3.35 2.50
F -2.86 1.24 3.80
C -2.70 0.13 3.10
F -1.95 -0.73 3.73
C 0.29 -3.45 3.84
F 0.89 -3.79 4.92
C 3.23 -1.58 4.23
F 3.34 -1.26 5.47
C 0.96 0.48 5.80
F -1.27 2.00 6.33
C -2.40 1.59 6.83
F -2.31 0.29 6.81

Heated to 2200 K, 1.5 ps at each temperature: C4F4, C3F2, 2 C2F2 and CF2